## Calculated bond dissociation enthalpy by substituent (gas phase, 298.15 K, machine-learned potential, ±2 kJ/mol)

| substituent | molecule | product | bond dissociation enthalpy (kJ/mol) |
| --- | --- | --- | --- |
| 2-hydroxyethyl | OCCCC(=S)OCB(O)O | [CH2]CCO + OB(O)CO[C]=S | 387.0 |
| bromo | OB(O)COC(=S)CBr | OB(O)CO[C]=S + [CH2]Br | 366.8 |
| dimethylphosphino | CP(C)CC(=S)OCB(O)O | [CH2]P(C)C + OB(O)CO[C]=S | 361.4 |
| carboxy | O=C(O)CC(=S)OCB(O)O | [CH2]C(=O)O + OB(O)CO[C]=S | 367.5 |
| H | CC(=S)OCB(O)O | [CH3] + OB(O)CO[C]=S | 377.0 |

| substituent | molecule | product | bond dissociation enthalpy (kJ/mol) |
| --- | --- | --- | --- |
| cyclopropyl | CC(CC(=O)O)CC1CC1 | [CH2]C(CC(=O)O)CC1CC1 + [H] | 426.1 |
| benzyl | CC(CCc1ccccc1)CC(=O)O | [CH2]C(CCc1ccccc1)CC(=O)O + [H] | 426.0 |
| carbamoyl | CC(CC(N)=O)CC(=O)O | [CH2]C(CC(N)=O)CC(=O)O + [H] | 426.2 |
| formyl | CC(CC=O)CC(=O)O | [CH2]C(CC=O)CC(=O)O + [H] | 427.8 |
| hydroxy | CC(CO)CC(=O)O | [CH2]C(CO)CC(=O)O + [H] | 427.5 |

| substituent | molecule | product | bond dissociation enthalpy (kJ/mol) |
| --- | --- | --- | --- |
| fluoromethyl | COCCCCCF | [CH2]COC + [CH2]CCF | 375.8 |
| acetamido | COCCCCNC(C)=O | [CH2]COC + [CH2]CNC(C)=O | 386.3 |
| trifluoromethoxy | COCCCCOC(F)(F)F | [CH2]COC + [CH2]COC(F)(F)F | 384.9 |
| ethyl | CCCCCCOC | [CH2]CCC + [CH2]COC | 372.7 |
| chloromethyl | COCCCCCCl | [CH2]COC + [CH2]CCCl | 378.0 |